## Calculated enthalpies of homolysis (isolated molecules, 298.15 K, ±1.9 kJ/mol)

### CSCOS(C)(=O)=O

| bond | radicals formed | enthalpy of homolysis (kJ/mol) |
| --- | --- | --- |
| C-S | C[S] + [CH2]OS(C)(=O)=O | 304 |
| C-S | methyl radical, [CH3] + CS(=O)(=O)OC[S] | 313 |
| C-S | CSCO[S](=O)=O + methyl radical, [CH3] | 322 |
| O-S | CSC[O] + C[S](=O)=O | 326 |
| C-O | [CH2]SC + CS([O])(=O)=O | 331 |
| C-H | CS[CH]OS(C)(=O)=O + hydrogen atom, [H] | 398 |
| C-H | [CH2]SCOS(C)(=O)=O + hydrogen atom, [H] | 400 |
| C-H | [CH2]S(=O)(=O)OCSC + hydrogen atom, [H] | 438 |

### ClC1CCCNCN1

| bond | radicals formed | enthalpy of homolysis (kJ/mol) |
| --- | --- | --- |
| C-Cl | chlorine atom, [Cl] + [CH]1CCCNCN1 | 341 |
| C-H | ClC1CC[CH]NCN1 + hydrogen atom, [H] | 382 |
| C-H | ClC1CCCN[CH]N1 + hydrogen atom, [H] | 390 |
| C-H | Cl[C]1CCCNCN1 + hydrogen atom, [H] | 390 |
| C-H | ClC1[CH]CCNCN1 + hydrogen atom, [H] | 403 |
| N-H | ClC1CCC[N]CN1 + hydrogen atom, [H] | 403 |
| C-H | ClC1C[CH]CNCN1 + hydrogen atom, [H] | 408 |
| N-H | ClC1CCCNC[N]1 + hydrogen atom, [H] | 420 |